Conformers, calculated (gas phase, atoms numbered as in the SMILES, hydrogens last, ±0.4 kJ/mol):

COc1ccc(C(=C=O)COC(F)(F)F)cc1:

{"conformer": "1", "shape": "C1-O2-C3-C4 0°; C5-C6-C7-C8 167°; C6-C7-C10-O11 76°; C7-C10-O11-C12 -168°; C10-O11-C12-F13 -56°", "relative_energy_kj_per_mol": 0.0}
{"conformer": "2", "shape": "C1-O2-C3-C4 1°; C5-C6-C7-C8 160°; C6-C7-C10-O11 75°; C7-C10-O11-C12 98°; C10-O11-C12-F13 -175°", "relative_energy_kj_per_mol": 0.8}
{"conformer": "3", "shape": "C1-O2-C3-C4 -180°; C5-C6-C7-C8 161°; C6-C7-C10-O11 79°; C7-C10-O11-C12 -173°; C10-O11-C12-F13 63°", "relative_energy_kj_per_mol": 0.9}
{"conformer": "4", "shape": "C1-O2-C3-C4 1°; C5-C6-C7-C8 -24°; C6-C7-C10-O11 76°; C7-C10-O11-C12 98°; C10-O11-C12-F13 -175°", "relative_energy_kj_per_mol": 1.5}

COc1ccc(CC(=C=O)C(C)C)cc1:

{"conformer": "1", "shape": "C1-O2-C3-C4 0°; C5-C6-C7-C8 119°; C6-C7-C8-C9 123°; C7-C8-C11-C12 175°", "relative_energy_kj_per_mol": 0.0}
{"conformer": "2", "shape": "C1-O2-C3-C4 178°; C5-C6-C7-C8 116°; C6-C7-C8-C9 122°; C7-C8-C11-C12 -60°", "relative_energy_kj_per_mol": 0.7}
{"conformer": "3", "shape": "C1-O2-C3-C4 180°; C5-C6-C7-C8 60°; C6-C7-C8-C9 -116°; C7-C8-C11-C12 47°", "relative_energy_kj_per_mol": 5.1}
{"conformer": "4", "shape": "C1-O2-C3-C4 179°; C5-C6-C7-C8 58°; C6-C7-C8-C9 -115°; C7-C8-C11-C12 -75°", "relative_energy_kj_per_mol": 5.2}
{"conformer": "5", "shape": "C1-O2-C3-C4 -179°; C5-C6-C7-C8 -119°; C6-C7-C8-C9 -117°; C7-C8-C11-C12 46°", "relative_energy_kj_per_mol": 5.6}

COc1ccc(CC(=C=O)CC#N)cc1:

{"conformer": "1", "shape": "C1-O2-C3-C4 1°; C5-C6-C7-C8 105°; C6-C7-C8-C9 124°; C7-C8-C11-C12 -58°", "relative_energy_kj_per_mol": 0.0}
{"conformer": "2", "shape": "C1-O2-C3-C4 1°; C5-C6-C7-C8 -77°; C6-C7-C8-C9 124°; C7-C8-C11-C12 -58°", "relative_energy_kj_per_mol": 1.2}
{"conformer": "3", "shape": "C1-O2-C3-C4 178°; C5-C6-C7-C8 -90°; C6-C7-C8-C9 -1°; C7-C8-C11-C12 -62°", "relative_energy_kj_per_mol": 5.1}